Computed bond dissociation enthalpy by substituent (isolated molecules, 298.15 K, machine-learned potential, ±0.5 kcal/mol):

substituent: molecule; product; bond dissociation enthalpy (kcal/mol)
- amino: NN1CCCCC1; NN1C[CH]CCC1 + [H]; 100.2
- methoxy: CON1CCCCC1; CON1C[CH]CCC1 + [H]; 100.2
- acetamido: CC(=O)NN1CCCCC1; CC(=O)NN1C[CH]CCC1 + [H]; 100.3
- dimethylamino: CN(C)N1CCCCC1; CN(C)N1C[CH]CCC1 + [H]; 100.3
- methoxycarbonyl: COC(=O)N1CCCCC1; COC(=O)N1C[CH]CCC1 + [H]; 100.4
- methylthio: CSN1CCCCC1; CSN1C[CH]CCC1 + [H]; 100.4
- aminomethyl: NCN1CCCCC1; NCN1C[CH]CCC1 + [H]; 100.4
- methylsulfonyl: CS(=O)(=O)N1CCCCC1; CS(=O)(=O)N1C[CH]CCC1 + [H]; 100.8